## Electron affinities of radicals (calculated, gas phase, 298.15 K, from a machine-learned potential, ±0.5 kcal/mol)

radical: anion, electron affinity (kcal/mol)
[CH2]C(=O)NC1CCN(C2CC2)C1: [CH2-]C(=O)NC1CCN(C2CC2)C1, 36.4
CC(=O)[N]C1CCN(C2CC2)C1: CC(=O)[N-]C1CCN(C2CC2)C1, 64.1
[CH2]C(=O)CNC(=O)CC1CC1: [CH2-]C(=O)CNC(=O)CC1CC1, 54.6
CC(=O)[CH]NC(=O)CC1CC1: CC(=O)[CH-]NC(=O)CC1CC1, 42.7
CC(=O)C[N]C(=O)CC1CC1: CC(=O)C[N-]C(=O)CC1CC1, 73.0
CC(=O)CNC(=O)[CH]C1CC1: CC(=O)CNC(=O)[CH-]C1CC1, 37.2
O=C([CH]c1ncno1)NC1CCC2CSCCC21: O=C([CH-]c1ncno1)NC1CCC2CSCCC21, 66.7
O=C(Cc1ncno1)[N]C1CCC2CSCCC21: O=C(Cc1ncno1)[N-]C1CCC2CSCCC21, 77.9